# Acidities, computed (gas phase, 298.15 K, ±0.4 kcal/mol)

## O=C=NCC=O

ion formed: atom | deprotonation enthalpy (kcal/mol)
O=C=N[CH-]C=O: C | 347.4

## CC(C=O)CC(=O)O

CC(C=O)CC(=O)[O-]: O | 338.3
CC(C=O)[CH-]C(=O)O: C | 357.5

## C#CC1OCOO1

[C-]#CC1OCOO1: C | 365.1

## C#Cc1cncc(F)c1

[C-]#Cc1cncc(F)c1: C | 362.7